## Table of single atoms of C and F, C18F4, calculated

Start (Å):
C -2.69 -1.82 -0.02
C -1.42 -1.77 -0.04
C -0.22 -1.83 -0.10
C 1.14 -1.66 -0.04
C 2.53 -1.77 0.02
C 2.78 -0.73 0.02
C 2.69 0.63 -0.02
C 2.62 1.76 0.14
C 1.49 1.79 -0.04
C 0.22 1.73 -0.05
C -1.13 1.88 -0.02
C -2.57 1.86 -0.05
C -2.66 0.72 -0.03
C -2.68 -0.53 -0.21
F -2.70 -1.77 -1.24
F -2.64 -1.74 -2.73
C -2.79 1.80 -1.32
C -2.68 1.68 -2.71
F 2.71 -1.87 -1.41
F 2.77 -1.75 -2.75
C 2.78 1.72 -1.45
C 2.72 1.74 -2.71

Relaxed: C18F3 and F
Energy released: 4045 kJ/mol, ±2%

Relaxed positions (Å):
C -2.32 -2.03 -0.41
C -1.09 -2.28 0.03
C 0.14 -2.19 0.36
C 1.38 -2.10 0.65
C 2.67 -1.84 0.60
C 3.25 -1.22 -0.59
C 2.86 -0.02 -0.97
C 2.27 1.12 -1.02
C 1.28 2.08 -1.20
C -0.08 2.19 -1.23
C -1.30 2.16 -1.18
C -2.67 1.87 -1.01
C -2.89 0.49 -0.73
C -2.77 -0.70 -0.54
F -3.13 -3.00 -0.83
F -2.82 -2.67 -5.71
C -3.65 2.80 -1.10
C -4.58 3.69 -1.16
F 3.50 -2.06 1.62
F 4.15 -1.94 -1.26
C 2.44 2.72 -0.75
C 3.63 3.01 -0.32

Heated to 2200 K, 1.5 ps at each temperature: C18F4

* * *

## Wheel of single atoms of N, N26

Start (Å):
N 3.78 1.32 -0.03
N 3.08 2.64 -0.05
N 2.03 3.60 -0.04
N 0.62 3.92 -0.01
N -0.61 3.87 0.08
N -2.08 3.59 -0.00
N -3.13 2.56 -0.17
N -3.81 1.36 0.03
N -4.03 0.02 -0.03
N -3.69 -1.44 -0.05
N -3.15 -2.56 -0.10
N -2.03 -3.53 0.05
N -0.68 -3.88 0.08
N 0.70 -4.00 -0.01
N 2.09 -3.59 -0.01
N 3.04 -2.62 -0.05
N 3.73 -1.39 -0.05
N -2.60 -0.13 0.02
N -1.40 0.01 -0.05
N -0.13 0.04 0.10
N 1.34 -0.05 0.01
N 2.68 -0.02 0.00
N 0.02 -2.65 0.02
N 0.11 -1.26 0.05
N 0.10 1.29 0.03
N 0.17 2.75 -0.05

Relaxed: N6 and 10 N2
Energy released: 82.0 eV, ±2%

Heated to 2200 K, 1.5 ps at each temperature: 2 N3 and 10 N2 (nitrogen)